# Conformers, calculated (gas phase, atoms numbered as in the SMILES, hydrogens last, from a machine-learned potential, ±0.004 eV)

## OCc1cc(O)c2nsc(C(F)(F)F)c2c1Cl

| conformer | shape | ΔE (eV) |
| --- | --- | --- |
| 1 | H18-O1-C2-C3 -68°; O1-C2-C3-C4 -104°; C4-C5-O6-H22 180°; S9-C10-C11-F12 0°; hydrogen bond O6-H···N8 2.25 Å | 0.000 |
| 2 | H18-O1-C2-C3 -179°; O1-C2-C3-C4 0°; C4-C5-O6-H22 -180°; S9-C10-C11-F12 -119°; hydrogen bond O6-H···N8 2.25 Å | 0.005 |
| 3 | H18-O1-C2-C3 -76°; O1-C2-C3-C4 -12°; C4-C5-O6-H22 -180°; S9-C10-C11-F12 119°; hydrogen bond O6-H···N8 2.25 Å | 0.010 |
| 4 | H18-O1-C2-C3 -65°; O1-C2-C3-C4 -68°; C4-C5-O6-H22 180°; S9-C10-C11-F12 -119°; hydrogen bond O6-H···N8 2.25 Å | 0.029 |
| 5 | H18-O1-C2-C3 -174°; O1-C2-C3-C4 -92°; C4-C5-O6-H22 180°; S9-C10-C11-F12 -119°; hydrogen bond O6-H···N8 2.25 Å | 0.084 |

## OCc1cc(OC(F)(F)F)nnn1

| conformer | shape | ΔE (eV) |
| --- | --- | --- |
| 1 | H14-O1-C2-C3 -178°; O1-C2-C3-C4 1°; C4-C5-O6-C7 -179°; C5-O6-C7-F8 -62° | 0.000 |
| 2 | H14-O1-C2-C3 1°; O1-C2-C3-C4 180°; C4-C5-O6-C7 -180°; C5-O6-C7-F8 -180°; hydrogen bond O1-H···N13 2.02 Å | 0.021 |
| 3 | H14-O1-C2-C3 -85°; O1-C2-C3-C4 -11°; C4-C5-O6-C7 177°; C5-O6-C7-F8 -60° | 0.026 |
| 4 | H14-O1-C2-C3 1°; O1-C2-C3-C4 179°; C4-C5-O6-C7 1°; C5-O6-C7-F8 60°; hydrogen bond O1-H···N13 2.03 Å | 0.067 |

## OCc1cc(OCCl)cc(/N=N/c2ncno2)c1C(F)(F)F

| conformer | shape | ΔE (eV) |
| --- | --- | --- |
| 1 | H23-O1-C2-C3 180°; O1-C2-C3-C4 1°; C4-C5-O6-C7 -175°; C5-O6-C7-Cl8 -77°; C9-C10-N11-N12 -7° | 0.000 |
| 2 | H23-O1-C2-C3 -77°; O1-C2-C3-C4 -100°; C4-C5-O6-C7 5°; C5-O6-C7-Cl8 -77°; C9-C10-N11-N12 13° | 0.017 |
| 3 | H23-O1-C2-C3 62°; O1-C2-C3-C4 -113°; C4-C5-O6-C7 -178°; C5-O6-C7-Cl8 -76°; C9-C10-N11-N12 -20° | 0.058 |
| 4 | H23-O1-C2-C3 71°; O1-C2-C3-C4 19°; C4-C5-O6-C7 2°; C5-O6-C7-Cl8 -76°; C9-C10-N11-N12 -132° | 0.111 |
| 5 | H23-O1-C2-C3 177°; O1-C2-C3-C4 -21°; C4-C5-O6-C7 2°; C5-O6-C7-Cl8 -76°; C9-C10-N11-N12 133° | 0.127 |